Calculated heats of reaction (gas phase, 298.15 K, ±0.8 kcal/mol)

reaction	type	heat of reaction (kcal/mol)	Gibbs energy of reaction (kcal/mol)	log10 K
N#CCOC(=O)c1cccc(S)c1 + ClCl -> N#CCOC(=O)c1cccc(S)c1Cl + Cl	chlorination of the aromatic ring	-23.2	-22.0	16.1